Enthalpies of isomers (calculated, gas phase, 298.15 K, ±0.3 kcal/mol):

C8H8N2O

| isomer | ΔH relative to the lowest isomer listed (kcal/mol) |
| --- | --- |
| C=C[C@@H](C#N)O/C=C\CC#N | 56.1 |
| ONc1ccc2[nH]ccc2c1 | 35.8 |
| N#CCOc1cccc(N)c1 | 17.9 |
| Nc1c[nH]c2cc(O)ccc12 | 0.5 |
| C=C(C(N)=O)c1ccccn1 | 0.0 |

C20H34N2O2

| isomer | ΔH relative to the lowest isomer listed (kcal/mol) |
| --- | --- |
| CC[C@@H]1[C@@H](CC(=O)[C@H]2CCNC2)CC[C@H]2C[C@@H]3CCCO[C@@H]3N[C@H]21 | 7.5 |
| CC[C@@H]1[C@@H](CC(=O)[C@H]2CCNC2)CC[C@H]2C[C@@H]3CCCO[C@H]3N[C@@H]21 | 6.7 |
| CC[C@@H]1[C@@H](CC(=O)[C@@H]2CCNC2)CC[C@@H]2C[C@@H]3CCCO[C@H]3N[C@@H]21 | 3.7 |
| CC[C@@H]1[C@@H](CC(=O)[C@@H]2CCNC2)CC[C@@H]2C[C@H]3CCCO[C@H]3N[C@@H]21 | 0.0 |

C4H9ClO

| isomer | ΔH relative to the lowest isomer listed (kcal/mol) |
| --- | --- |
| CC[C@@H](Cl)OC | 10.7 |
| OCCCCCl | 7.6 |
| CC[C@@H](Cl)CO | 3.7 |
| C[C@@H](O)CCCl | 3.2 |
| CC(C)(Cl)CO | 0.0 |